Electron affinities of radicals, computed (isolated molecules, 298.15 K, machine-learned potential, ±2 kJ/mol)

radical: anion; electron affinity (kJ/mol)
CC(C)OC(=O)[CH]C(F)(F)F: CC(C)OC(=O)[CH-]C(F)(F)F; 260.6
CN(C)C[N]C(=O)c1cccc(C2CC2)c1: CN(C)C[N-]C(=O)c1cccc(C2CC2)c1; 294.0